## Vibrations, calculated (gas phase, harmonic)

### CC(C)(C)NC(=O)NCN, C6H15N3O

Harmonic vibrations (cm^-1): 48, 100, 128, 137, 197, 221, 229, 267, 285, 298, 325, 346, 363, 419, 450, 468, 521, 620, 653, 670, 789, 808, 871, 930, 940, 948, 967, 985, 1035, 1060, 1074, 1097, 1171, 1248, 1260, 1271, 1286, 1319, 1355, 1397, 1400, 1425, 1446, 1474, 1479, 1496, 1499, 1502, 1512, 1527, 1532, 1595, 1642, 1760, 3015, 3030, 3034, 3040, 3056, 3104, 3108, 3111, 3124, 3142, 3150, 3501, 3514, 3596, 3640
Zero-point energy: 586.2 kJ/mol
Entropy at 298.15 K (vibrations below 60 cm^-1 counted as 60): 437.7 J/(mol K)
Rotational constants (GHz): 1.954, 0.896, 0.729

### NC(=O)[C@H]1NC[C@H]2CCCC[C@H]2O1, C9H16N2O2

Harmonic vibrations (cm^-1): 49, 79, 134, 178, 189, 238, 284, 324, 343, 363, 372, 387, 458, 470, 494, 542, 577, 624, 656, 696, 735, 783, 831, 855, 870, 888, 925, 940, 960, 987, 1012, 1026, 1058, 1063, 1104, 1107, 1111, 1127, 1156, 1177, 1192, 1231, 1262, 1270, 1293, 1312, 1337, 1343, 1350, 1369, 1378, 1384, 1392, 1395, 1410, 1418, 1433, 1480, 1485, 1493, 1496, 1506, 1508, 1612, 1773, 2887, 2940, 2972, 3012, 3023, 3033, 3038, 3040, 3076, 3083, 3086, 3089, 3095, 3548, 3600, 3742
Zero-point energy: 673.2 kJ/mol
Entropy at 298.15 K (vibrations below 60 cm^-1 counted as 60): 437.4 J/(mol K)
Rotational constants (GHz): 1.472, 0.572, 0.485

### CO/C=C\O, C3H6O2

Harmonic vibrations (cm^-1): 59, 178, 218, 357, 489, 570, 730, 742, 879, 990, 1095, 1156, 1186, 1207, 1270, 1368, 1416, 1488, 1503, 1516, 1736, 3020, 3088, 3154, 3197, 3254, 3786
Zero-point energy: 237.2 kJ/mol
Entropy at 298.15 K (vibrations below 60 cm^-1 counted as 60): 319.8 J/(mol K)
Rotational constants (GHz): 15.384, 2.992, 2.624

### NCNC(=O)OCC(=O)O, C4H8N2O4

Harmonic vibrations (cm^-1): 33, 40, 68, 89, 110, 213, 280, 326, 339, 366, 405, 478, 500, 584, 639, 673, 707, 791, 860, 876, 884, 984, 1048, 1057, 1139, 1157, 1187, 1252, 1293, 1307, 1336, 1406, 1418, 1441, 1464, 1494, 1551, 1672, 1792, 1846, 3086, 3092, 3140, 3150, 3515, 3604, 3674, 3778
Zero-point energy: 371.7 kJ/mol
Entropy at 298.15 K (vibrations below 60 cm^-1 counted as 60): 431.3 J/(mol K)
Rotational constants (GHz): 3.648, 0.622, 0.621